**Bond strengths (computed, isolated molecules, 298.15 K, from a machine-learned potential, ±1.9 kJ/mol)**

C#Cc1cc(F)[nH]n1

bond: radicals formed, bond dissociation enthalpy (kJ/mol)
C-C: [C]#C + Fc1c[c]n[nH]1, 596.8
C-F: C#Cc1c[c][nH]n1 + [F] (fluorine atom), 534.6
C-H: [C]#Cc1cc(F)[nH]n1 + [H] (hydrogen atom), 550.5
C-H: C#Cc1[c]c(F)[nH]n1 + [H] (hydrogen atom), 513.7
N-H: C#CC1=N[N]C(F)=C1 + [H] (hydrogen atom), 412.8

C#Cc1cc(F)n[nH]1

C-C: [C]#C + Fc1c[c][nH]n1, 610.4
C-F: C#Cc1c[c]n[nH]1 + [F] (fluorine atom), 540.8
C-H: [C]#Cc1cc(F)n[nH]1 + [H] (hydrogen atom), 542.9
C-H: C#Cc1[c]c(F)n[nH]1 + [H] (hydrogen atom), 514.4
N-H: C#CC1=CC(F)=N[N]1 + [H] (hydrogen atom), 430.6